Electron affinities of radicals (computed, isolated molecules, 298.15 K, from a machine-learned potential, ±2 kJ/mol):

radical	anion	electron affinity (kJ/mol)
[O]C1CC2CCCC1C2	[O-]C1CC2CCCC1C2	185